## Conformers (computed, gas phase, atoms numbered as in the SMILES, hydrogens last, from a machine-learned potential, ±0.1 kcal/mol)

### CS[C@]1(C)C[C@H](Br)CC[C@H]1Cc1cnccn1

conformer: shape | relative energy (kcal/mol)
1: C1-S2-C3-C4 -170°; C9-C10-C11-C12 -73°; C10-C11-C12-C13 119°; S2 on C3 equatorial; C4 on C3 axial; Br7 on C6 equatorial; C11 on C10 equatorial | 0.00
2: C1-S2-C3-C4 178°; C9-C10-C11-C12 -72°; C10-C11-C12-C13 -83°; S2 on C3 equatorial; C4 on C3 axial; Br7 on C6 equatorial; C11 on C10 equatorial | 1.31
3: C1-S2-C3-C4 176°; C9-C10-C11-C12 -145°; C10-C11-C12-C13 -128°; S2 on C3 equatorial; C4 on C3 axial; Br7 on C6 equatorial; C11 on C10 equatorial | 1.80
4: C1-S2-C3-C4 57°; C9-C10-C11-C12 -70°; C10-C11-C12-C13 -80°; S2 on C3 equatorial; C4 on C3 axial; Br7 on C6 equatorial; C11 on C10 equatorial | 1.91
5: C1-S2-C3-C4 -180°; C9-C10-C11-C12 69°; C10-C11-C12-C13 115°; S2 on C3 equatorial; C4 on C3 axial; Br7 on C6 equatorial; C11 on C10 equatorial | 3.06

### CS[C@]1(C)C[C@H](Br)CC[C@@H]1Cc1cnccn1

1: C1-S2-C3-C4 68°; C9-C10-C11-C12 165°; C10-C11-C12-C13 125°; S2 on C3 axial; C4 on C3 equatorial; Br7 on C6 axial; C11 on C10 equatorial | 0.00
2: C1-S2-C3-C4 70°; C9-C10-C11-C12 73°; C10-C11-C12-C13 82°; S2 on C3 axial; C4 on C3 equatorial; Br7 on C6 axial; C11 on C10 equatorial | 0.34
3: C1-S2-C3-C4 71°; C9-C10-C11-C12 71°; C10-C11-C12-C13 -118° | 1.41
4: C1-S2-C3-C4 -29°; C9-C10-C11-C12 157°; C10-C11-C12-C13 -61°; S2 on C3 axial; C4 on C3 equatorial; Br7 on C6 axial; C11 on C10 equatorial | 1.55
5: C1-S2-C3-C4 68°; C9-C10-C11-C12 148°; C10-C11-C12-C13 -61°; S2 on C3 axial; C4 on C3 equatorial; Br7 on C6 axial; C11 on C10 equatorial | 2.28

### CS[C@]1(C)C[C@@H](Br)CC[C@@H]1Cc1cnccn1

1: C1-S2-C3-C4 55°; C9-C10-C11-C12 69°; C10-C11-C12-C13 -116°; S2 on C3 axial; C4 on C3 equatorial; Br7 on C6 equatorial; C11 on C10 equatorial | 0.00
2: C1-S2-C3-C4 -29°; C9-C10-C11-C12 161°; C10-C11-C12-C13 -60°; S2 on C3 axial; C4 on C3 equatorial; Br7 on C6 equatorial; C11 on C10 equatorial | 1.99
3: C1-S2-C3-C4 -29°; C9-C10-C11-C12 160°; C10-C11-C12-C13 138°; S2 on C3 axial; C4 on C3 equatorial; Br7 on C6 equatorial; C11 on C10 equatorial | 2.10
4: C1-S2-C3-C4 68°; C9-C10-C11-C12 -69°; C10-C11-C12-C13 -115°; S2 on C3 axial; C4 on C3 equatorial; Br7 on C6 equatorial; C11 on C10 equatorial | 2.67
5: C1-S2-C3-C4 48°; C9-C10-C11-C12 -72°; C10-C11-C12-C13 74°; S2 on C3 axial; C4 on C3 equatorial; Br7 on C6 equatorial; C11 on C10 equatorial | 3.12

### CCC(C)(C)CCc1ccccc1

1: C1-C2-C3-C4 65°; C2-C3-C6-C7 -56°; C3-C6-C7-C8 -180°; C6-C7-C8-C9 -89° | 0.00
2: C1-C2-C3-C4 180°; C2-C3-C6-C7 -175°; C3-C6-C7-C8 -178°; C6-C7-C8-C9 90° | 0.64
3: C1-C2-C3-C4 -57°; C2-C3-C6-C7 -62°; C3-C6-C7-C8 -178°; C6-C7-C8-C9 -88° | 0.72
4: C1-C2-C3-C4 176°; C2-C3-C6-C7 57°; C3-C6-C7-C8 -177°; C6-C7-C8-C9 -9° | 1.34
5: C1-C2-C3-C4 179°; C2-C3-C6-C7 51°; C3-C6-C7-C8 70°; C6-C7-C8-C9 -121° | 1.36